Bond lengths and angles, calculated (gas phase, atoms numbered as in the SMILES, hydrogens last)

N#Cc1ccncc1CO

| bond | length (Å) |
| --- | --- |
| N1#C2 | 1.158 |
| C2-C3 | 1.436 |
| C3:C4 | 1.391 |
| C4:C5 | 1.388 |
| C5:N6 | 1.334 |
| N6:C7 | 1.336 |
| C7:C8 | 1.392 |
| C8-C9 | 1.501 |
| C9-O10 | 1.413 |
| C8:C3 | 1.397 |
| C4-H11 | 1.080 |
| C5-H12 | 1.082 |
| C7-H13 | 1.079 |
| C9-H14 | 1.094 |
| C9-H15 | 1.094 |
| O10-H16 | 0.958 |

| angle | value (degrees) |
| --- | --- |
| N1-C2-C3 | 178.3 |
| C2-C3-C4 | 120.5 |
| C2-C3-C8 | 119.7 |
| C4-C3-C8 | 119.7 |
| C3-C4-C5 | 118.0 |
| C4-C5-N6 | 123.4 |
| C5-N6-C7 | 117.8 |
| N6-C7-C8 | 124.0 |
| C7-C8-C9 | 122.4 |
| C7-C8-C3 | 117.1 |
| C9-C8-C3 | 120.5 |
| C8-C9-O10 | 108.9 |

N#Cc1cnccc1C(=O)O

| bond | length (Å) |
| --- | --- |
| N1#C2 | 1.158 |
| C2-C3 | 1.434 |
| C3:C4 | 1.399 |
| C4:N5 | 1.330 |
| N5:C6 | 1.334 |
| C6:C7 | 1.389 |
| C7:C8 | 1.389 |
| C8-C9 | 1.491 |
| C9=O10 | 1.200 |
| C9-O11 | 1.346 |
| C8:C3 | 1.399 |
| C4-H12 | 1.081 |
| C6-H13 | 1.081 |
| C7-H14 | 1.078 |
| O11-H15 | 0.966 |

| angle | value (degrees) |
| --- | --- |
| N1-C2-C3 | 173.2 |
| C2-C3-C4 | 117.2 |
| C2-C3-C8 | 124.6 |
| C4-C3-C8 | 118.3 |
| C3-C4-N5 | 123.9 |
| C4-N5-C6 | 117.2 |
| N5-C6-C7 | 123.6 |
| C6-C7-C8 | 119.1 |
| C7-C8-C9 | 121.3 |
| C7-C8-C3 | 117.9 |
| C9-C8-C3 | 120.8 |
| C8-C9-O10 | 124.6 |
| C8-C9-O11 | 112.0 |
| O10-C9-O11 | 123.4 |

N#Cc1cnccc1C(N)=O

| bond | length (Å) |
| --- | --- |
| N1#C2 | 1.159 |
| C2-C3 | 1.431 |
| C3:C4 | 1.400 |
| C4:N5 | 1.327 |
| N5:C6 | 1.336 |
| C6:C7 | 1.388 |
| C7:C8 | 1.390 |
| C8-C9 | 1.516 |
| C9-N10 | 1.349 |
| C9=O11 | 1.217 |
| C8:C3 | 1.403 |
| C4-H12 | 1.082 |
| C6-H13 | 1.082 |
| C7-H14 | 1.079 |
| N10-H15 | 1.003 |
| N10-H16 | 1.004 |

| angle | value (degrees) |
| --- | --- |
| N1-C2-C3 | 179.8 |
| C2-C3-C4 | 116.9 |
| C2-C3-C8 | 123.9 |
| C4-C3-C8 | 119.2 |
| C3-C4-N5 | 123.8 |
| C4-N5-C6 | 116.8 |
| N5-C6-C7 | 123.8 |
| C6-C7-C8 | 119.9 |
| C7-C8-C9 | 115.6 |
| C7-C8-C3 | 116.5 |
| C9-C8-C3 | 127.9 |
| C8-C9-N10 | 118.8 |
| C8-C9-O11 | 119.0 |
| N10-C9-O11 | 122.3 |

N#Cc1cnccc1C1CC1

| bond | length (Å) |
| --- | --- |
| N1#C2 | 1.159 |
| C2-C3 | 1.433 |
| C3:C4 | 1.400 |
| C4:N5 | 1.328 |
| N5:C6 | 1.337 |
| C6:C7 | 1.386 |
| C7:C8 | 1.395 |
| C8-C9 | 1.477 |
| C9-C10 | 1.513 |
| C10-C11 | 1.492 |
| C8:C3 | 1.404 |
| C11-C9 | 1.513 |
| C4-H12 | 1.082 |
| C6-H13 | 1.082 |
| C7-H14 | 1.081 |
| C9-H15 | 1.081 |
| C10-H16 | 1.078 |
| C10-H17 | 1.079 |
| C11-H18 | 1.079 |
| C11-H19 | 1.079 |

| angle | value (degrees) |
| --- | --- |
| N1-C2-C3 | 177.8 |
| C2-C3-C4 | 116.7 |
| C2-C3-C8 | 123.6 |
| C4-C3-C8 | 119.7 |
| C3-C4-N5 | 124.2 |
| C4-N5-C6 | 116.2 |
| N5-C6-C7 | 123.9 |
| C6-C7-C8 | 120.7 |
| C7-C8-C9 | 118.4 |
| C7-C8-C3 | 115.4 |
| C9-C8-C3 | 126.2 |
| C8-C9-C10 | 123.3 |
| C8-C9-C11 | 123.4 |
| C10-C9-C11 | 59.1 |

N#Cc1cnccc1N

| bond | length (Å) |
| --- | --- |
| N1#C2 | 1.159 |
| C2-C3 | 1.427 |
| C3:C4 | 1.396 |
| C4:N5 | 1.327 |
| N5:C6 | 1.342 |
| C6:C7 | 1.381 |
| C7:C8 | 1.399 |
| C8-N9 | 1.362 |
| C8:C3 | 1.405 |
| C4-H10 | 1.082 |
| C6-H11 | 1.082 |
| C7-H12 | 1.081 |
| N9-H13 | 1.005 |
| N9-H14 | 1.002 |

| angle | value (degrees) |
| --- | --- |
| N1-C2-C3 | 175.8 |
| C2-C3-C4 | 121.4 |
| C2-C3-C8 | 119.0 |
| C4-C3-C8 | 119.5 |
| C3-C4-N5 | 124.1 |
| C4-N5-C6 | 116.0 |
| N5-C6-C7 | 124.8 |
| C6-C7-C8 | 119.2 |
| C7-C8-N9 | 122.3 |
| C7-C8-C3 | 116.3 |
| N9-C8-C3 | 121.4 |

N#Cc1cnccc1[N+](=O)[O-]

| bond | length (Å) |
| --- | --- |
| N1#C2 | 1.158 |
| C2-C3 | 1.431 |
| C3:C4 | 1.402 |
| C4:N5 | 1.328 |
| N5:C6 | 1.335 |
| C6:C7 | 1.389 |
| C7:C8 | 1.381 |
| C8-N9 | 1.472 |
| N9=O10 | 1.220 |
| N9-O11 | 1.218 |
| C8:C3 | 1.392 |
| C4-H12 | 1.082 |
| C6-H13 | 1.081 |
| C7-H14 | 1.078 |

| angle | value (degrees) |
| --- | --- |
| N1-C2-C3 | 172.9 |
| C2-C3-C4 | 117.6 |
| C2-C3-C8 | 125.8 |
| C4-C3-C8 | 116.6 |
| C3-C4-N5 | 124.1 |
| C4-N5-C6 | 117.6 |
| N5-C6-C7 | 123.6 |
| C6-C7-C8 | 117.8 |
| C7-C8-N9 | 118.2 |
| C7-C8-C3 | 120.3 |
| N9-C8-C3 | 121.4 |
| C8-N9-O10 | 116.8 |
| C8-N9-O11 | 117.2 |
| O10-N9-O11 | 125.9 |